Computed isomers (isolated molecules, 298.15 K):

C7H13NO3S (±0.01 eV):

isomer	relative enthalpy (eV)
C/N=C(/CCC(C)=O)S(C)(=O)=O	0.140
C/N=C(\CCC(C)=O)S(C)(=O)=O	0.000

C9H9ClO2 (±0.01 eV):

isomer	relative enthalpy (eV)
OC(O)/C=C/c1ccc(Cl)cc1	0.000
OC(O)/C=C\c1ccc(Cl)cc1	0.077

C13H10F3NO (±0.012 eV):

isomer	relative enthalpy (eV)
C#CC/C=N\C(=O)Cc1ccc(C(F)(F)F)cc1	0.008
C#CC/C=N/C(=O)Cc1ccc(C(F)(F)F)cc1	0.000

C10H15NOS (±0.01 eV):

isomer	relative enthalpy (eV)
C#C[C@H]1O[C@H]2CCC[C@@H](CN)[C@@H]2S1	0.069
C#C[C@H]1O[C@H]2CCC[C@H](CN)[C@H]2S1	0.000
C#C[C@H]1O[C@H]2CCC[C@H](CN)[C@@H]2S1	0.187
C#C[C@H]1O[C@H]2CCC[C@@H](CN)[C@H]2S1	0.096

C16H30BrP (±0.012 eV):

isomer	relative enthalpy (eV)
CC[P@](C)[C@@H]1C[C@H]2CCCCC[C@]2(C)[C@@](C)(Br)C1	0.152
CC[P@](C)[C@H]1C[C@@H]2CCCCC[C@@]2(C)[C@@](C)(Br)C1	0.034
CC[P@](C)[C@H]1C[C@@H]2CCCCC[C@@]2(C)[C@](C)(Br)C1	0.001
CC[P@](C)[C@H]1C[C@H]2CCCCC[C@@]2(C)[C@@](C)(Br)C1	0.000

C2H7ClSSi (±0.011 eV):

isomer	relative enthalpy (eV)
[SiH3]C[C@H](S)Cl	0.827
[SiH3]CSCCl	0.927
CS[SiH2]CCl	0.000

C9H8Cl2F2 (±0.02 eV):

isomer	relative enthalpy (eV)
FC(F)[C@H](Cl)Cc1ccc(Cl)cc1	0.056
FC(F)C[C@H](Cl)c1ccc(Cl)cc1	0.000

C6H9NO3 (±0.009 eV):

isomer	relative enthalpy (eV)
CC/C=C\C(=O)C[N+](=O)[O-]	0.098
CC/C=C/C(=O)C[N+](=O)[O-]	0.000